**Conformers, calculated (gas phase, atoms numbered as in the SMILES, hydrogens last, ±0.4 kJ/mol)**

CC(=O)Cc1ccc(CC#N)cc1

conformer	shape	relative energy (kJ/mol)
1	C1-C2-C4-C5 -76°; C2-C4-C5-C6 -66°; C7-C8-C9-C10 179°	0.00
2	C1-C2-C4-C5 80°; C2-C4-C5-C6 -113°; C7-C8-C9-C10 -4°	0.00
3	C1-C2-C4-C5 67°; C2-C4-C5-C6 -113°; C7-C8-C9-C10 99°	3.33
4	C1-C2-C4-C5 -177°; C2-C4-C5-C6 108°; C7-C8-C9-C10 4°	3.77
5	C1-C2-C4-C5 -180°; C2-C4-C5-C6 89°; C7-C8-C9-C10 89°	6.00

CC(=O)Cc1ccc(CC(C)=O)cc1

conformer	shape	relative energy (kJ/mol)
1	C1-C2-C4-C5 79°; C2-C4-C5-C6 66°; C7-C8-C9-C10 -111°; C8-C9-C10-C11 79°	0.00
2	C1-C2-C4-C5 78°; C2-C4-C5-C6 -113°; C7-C8-C9-C10 -66°; C8-C9-C10-C11 -78°	0.14
3	C1-C2-C4-C5 75°; C2-C4-C5-C6 66°; C7-C8-C9-C10 66°; C8-C9-C10-C11 70°	1.00
4	C1-C2-C4-C5 76°; C2-C4-C5-C6 -112°; C7-C8-C9-C10 112°; C8-C9-C10-C11 -76°	1.04

CC(=O)Cc1ccc(F)cc1

conformer	shape	relative energy (kJ/mol)
1	C1-C2-C4-C5 77°; C2-C4-C5-C6 65°	0.00
2	C1-C2-C4-C5 180°; C2-C4-C5-C6 89°	4.16

CC(=O)Nc1ccc(C(=O)OO)cc1

conformer	shape	relative energy (kJ/mol)
1	C1-C2-N4-C5 178°; C2-N4-C5-C6 -179°; C7-C8-C9-O10 3°; C8-C9-O11-O12 180°; C9-O11-O12-H21 0°; hydrogen bond O12-H···O10 1.82 Å	0.00
2	C1-C2-N4-C5 0°; C2-N4-C5-C6 41°; C7-C8-C9-O10 177°; C8-C9-O11-O12 179°; C9-O11-O12-H21 0°; hydrogen bond O12-H···O10 1.83 Å	13.35
3	C1-C2-N4-C5 0°; C2-N4-C5-C6 -179°; C7-C8-C9-O10 -178°; C8-C9-O11-O12 -180°; C9-O11-O12-H21 0°; hydrogen bond O12-H···O10 1.82 Å	16.10